# Computed heats of reaction (gas phase, 298.15 K, ±3 kJ/mol)

| reaction | type | ΔH (kJ/mol) |
| --- | --- | --- |
| O=[N+]([O-])c1cc(Cl)[nH]n1 + Cl (hydrogen chloride) → O=[N+]([O-])c1cc[nH]n1 + ClCl (chlorine) | reverse of the chlorination of the aromatic ring | 105 |
| O=[N+]([O-])c1n[nH]cc1Cl + Cl (hydrogen chloride) → O=[N+]([O-])c1cc[nH]n1 + ClCl (chlorine) | reverse of the chlorination of the aromatic ring | 90 |
| Nc1ccn[nH]1 + 2 O (water) → O=[N+]([O-])c1ccn[nH]1 + 3 [H][H] (hydrogen) | reverse of the reduction of the nitro group with hydrogen | 465 |
| O=[N+]([O-])c1cc([N+](=O)[O-])[nH]n1 + O (water) → O=[N+]([O-])c1ccn[nH]1 + O[N+](=O)[O-] (nitric acid) | reverse of the nitration of the aromatic ring with nitric acid | 96 |